**Tautomeric equilibria, calculated (isolated molecules, 298.15 K, ±0.9 to 1.9 kJ/mol)**

| tautomer A | tautomer B | ΔH (A to B) (kJ/mol) | ΔG (A to B) (kJ/mol) | B at equilibrium (%) |
| --- | --- | --- | --- | --- |
| COC(=O)C=NN | COC(=O)CN=N | 42 | 38 | <1 |
| COC(=O)C=NN | COC(O)=CN=N | 83 | 87 | <1 |
| Cc1ccc(C=NN)cc1 | C=c1ccc(=CNN)cc1 | 124 | 127 | <1 |
| NN=CC(=O)O | N=NCC(=O)O | 43 | 39 | <1 |
| NN=CC(=O)O | N=NC=C(O)O | 81 | 84 | <1 |
| NN=CC(N)=O | N=NCC(N)=O | 32 | 32 | <1 |
| NN=CC(N)=O | N=NCC(=N)O | 83 | 84 | <1 |
| NN=CC(N)=O | N=NC=C(N)O | 79 | 83 | <1 |
| NN=CC(N)=O | N=C(O)C=NN | 47 | 52 | <1 |
| NN=CCC(=O)O | NN=CC=C(O)O | 49 | 50 | <1 |
| NN=CCC(=O)O | NNC=CC(=O)O | 1 | 0 | 55 |
| NN=CO | NNC=O | -34 | -37 | >99 |
| NN=CS | NNC=S | -13 | -16 | >99 |
| NN=C[N+](=O)[O-] | N=NC=[N+]([O-])O | 61 | 66 | <1 |
| NN=C[N+](=O)[O-] | N=NC[N+](=O)[O-] | 44 | 40 | <1 |
| NN=C[N+](=O)[O-] | NN=C=[N+]([O-])O | 181 | 178 | <1 |